A relaxed molecule: computed positions (bohr); atoms in the order of the SMILES, hydrogens last

# COC(=O)CC(O)(OC)OC

| atom | x (bohr) | y (bohr) | z (bohr) |
| --- | --- | --- | --- |
| C1 | 5.857 | 0.540 | -4.332 |
| O2 | 3.638 | 1.658 | -3.247 |
| C3 | 2.811 | 0.533 | -1.155 |
| O4 | 3.839 | -1.289 | -0.222 |
| C5 | 0.517 | 1.810 | -0.073 |
| C6 | -1.410 | -0.118 | 0.886 |
| O7 | -0.399 | -1.703 | 2.721 |
| O8 | -2.189 | -1.413 | -1.257 |
| C9 | -4.024 | -3.327 | -0.801 |
| O10 | -3.526 | 1.074 | 1.899 |
| C11 | -3.249 | 2.048 | 4.381 |
| H12 | 6.258 | 1.645 | -6.007 |
| H13 | 7.419 | 0.634 | -3.004 |
| H14 | 5.493 | -1.420 | -4.819 |
| H15 | -0.372 | 3.001 | -1.485 |
| H16 | 1.142 | 2.980 | 1.504 |
| H17 | 1.271 | -2.174 | 2.131 |
| H18 | -3.340 | -4.677 | 0.592 |
| H19 | -5.793 | -2.502 | -0.154 |
| H20 | -4.308 | -4.268 | -2.601 |
| H21 | -1.677 | 3.379 | 4.510 |
| H22 | -2.961 | 0.542 | 5.747 |
| H23 | -4.997 | 3.043 | 4.787 |

Double bond: C3=O4